# Computed bond dissociation enthalpies (gas phase, 298.15 K, ±0.5 kcal/mol)

## c1nnnc2c1OCS2

bond	radicals formed	bond dissociation enthalpy (kcal/mol)
C-H	[c]1nnnc2c1OCS2 + hydrogen atom ([H])	109.3
C-H	[CH]1Oc2cnnnc2S1 + hydrogen atom ([H])	90.7

## c1nnnc2c1SCC2

bond	radicals formed	bond dissociation enthalpy (kcal/mol)
C-H	[c]1nnnc2c1SCC2 + hydrogen atom ([H])	108.0
C-H	[CH]1Cc2nnncc2S1 + hydrogen atom ([H])	91.9
C-H	[CH]1CSc2cnnnc21 + hydrogen atom ([H])	86.7